Computed conformers (gas phase, atoms numbered as in the SMILES, hydrogens last, ±0.1 kcal/mol)

**CC(=O)O[C@@H]1NC(=O)[C@@H]1C(C)C**

| conformer | shape | energy above the lowest (kcal/mol) |
| --- | --- | --- |
| 1 | C1-C2-O4-C5 -179°; C2-O4-C5-N6 -68°; C7-C9-C10-C11 -173° | 0.00 |
| 2 | C1-C2-O4-C5 -179°; C2-O4-C5-N6 -69°; C7-C9-C10-C11 -36° | 1.14 |
| 3 | C1-C2-O4-C5 178°; C2-O4-C5-N6 -150°; C7-C9-C10-C11 62° | 2.04 |

**CC(=O)O[C@@H]1NC(=O)[C@H]1C(C)C**

| conformer | shape | energy above the lowest (kcal/mol) |
| --- | --- | --- |
| 1 | C1-C2-O4-C5 -179°; C2-O4-C5-N6 -69°; C7-C9-C10-C11 167° | 0.00 |
| 2 | C1-C2-O4-C5 -179°; C2-O4-C5-N6 -69°; C7-C9-C10-C11 46° | 0.51 |
| 3 | C1-C2-O4-C5 178°; C2-O4-C5-N6 -162°; C7-C9-C10-C11 -67° | 1.98 |

**CC(C)c1cccc(NCCO)c1**

| conformer | shape | energy above the lowest (kcal/mol) |
| --- | --- | --- |
| 1 | C1-C2-C4-C5 118°; C7-C8-N9-C10 -165°; C8-N9-C10-C11 -91°; N9-C10-C11-O12 -57°; C10-C11-O12-H29 50° | 0.00 |
| 2 | C1-C2-C4-C5 61°; C7-C8-N9-C10 -16°; C8-N9-C10-C11 90°; N9-C10-C11-O12 57°; C10-C11-O12-H29 -50° | 0.14 |
| 3 | C1-C2-C4-C5 -120°; C7-C8-N9-C10 17°; C8-N9-C10-C11 -91°; N9-C10-C11-O12 -57°; C10-C11-O12-H29 50° | 0.22 |
| 4 | C1-C2-C4-C5 -120°; C7-C8-N9-C10 161°; C8-N9-C10-C11 -175°; N9-C10-C11-O12 59°; C10-C11-O12-H29 -173° | 0.32 |
| 5 | C1-C2-C4-C5 63°; C7-C8-N9-C10 20°; C8-N9-C10-C11 176°; N9-C10-C11-O12 -60°; C10-C11-O12-H29 173° | 0.34 |

**C[S@@](=O)C1=CCC[C@@H]1c1ccncc1**

| conformer | shape | energy above the lowest (kcal/mol) |
| --- | --- | --- |
| 1 | C1-S2-C4-C5 -121°; C7-C8-C9-C10 110° | 0.00 |
| 2 | C1-S2-C4-C5 99°; C7-C8-C9-C10 -45° | 0.36 |
| 3 | C1-S2-C4-C5 -118°; C7-C8-C9-C10 98° | 0.41 |